**Conformers of O=C[C@H]1C=CCC[C@@H]1C1CC1 (calculated, isolated molecules, atoms numbered as in the SMILES, hydrogens last, machine-learned potential, ±0.4 kJ/mol)**

conformer,shape,ΔE (kJ/mol)
1,O1-C2-C3-C4 -130°; C7-C8-C9-C10 150°,0.0
2,O1-C2-C3-C4 109°; C7-C8-C9-C10 81°,0.5
3,O1-C2-C3-C4 -4°; C7-C8-C9-C10 151°,4.3
4,O1-C2-C3-C4 103°; C7-C8-C9-C10 -72°,7.5
5,O1-C2-C3-C4 -130°; C7-C8-C9-C10 -100°,8.7